Geometry, calculated (gas phase, Å, at the energy minimum):

44
C12H20F4N6O2
H 3.171 -0.740 0.770
C 2.710 0.518 -0.886
O 1.721 1.376 -1.389
N 1.779 1.677 2.357
H -1.330 -2.596 -3.135
C -2.305 -2.164 -2.913
F 4.000 -1.368 -1.472
H -3.337 0.612 -0.011
F 1.874 -1.451 -1.966
H 0.986 -0.906 1.821
N 3.861 1.795 1.588
H -3.061 -2.926 -3.086
H -3.274 -1.467 -1.282
H -1.101 -2.017 1.401
H 0.899 1.169 -0.892
C 2.943 -0.611 -1.874
H -0.078 1.086 1.183
H -2.504 -1.343 3.345
H -0.440 -0.957 -1.668
N 3.598 2.684 2.529
H 4.278 3.347 2.859
C -1.337 -0.207 0.230
N -2.332 -1.762 -1.510
C 1.043 -0.569 0.782
C 2.434 0.036 0.550
C -1.816 -1.201 1.284
C -2.077 -0.623 2.649
H 3.659 1.064 -0.867
C -1.406 -0.674 -1.258
C 2.693 1.169 1.496
O -2.101 2.219 0.363
F -2.956 0.428 2.571
H -2.691 0.817 -2.381
F -0.943 -0.128 3.211
H 0.935 -1.440 0.140
H 3.145 -0.226 -2.872
C -1.901 0.754 -1.635
H -2.476 -1.336 -3.610
H -1.087 1.422 -1.907
N 2.374 2.644 3.009
N -0.022 0.381 0.456
H -2.480 2.234 1.246
C -2.306 0.941 -0.172
H -2.744 -1.664 0.946
SMILES: CN[C@H]1C[C@H](O)[C@]1(CC(F)F)NC[C@H](c1nn[nH]n1)[C@H](O)C(F)F